**Isomers (computed, gas phase, 298.15 K)**

C8H14O3 (±0.5 kcal/mol)

isomer	ΔH relative to the lowest isomer listed (kcal/mol)
COCCC(=O)OCC1CC1	38.1
C=C(C)COC(=O)CCOC	29.7
C=CCCOC(=O)CCCO	21.9
CC(=O)CC(=O)OCC(C)C	2.3
CCCC(=O)OCCC(C)=O	2.0
CCCOC(=O)CCC(C)=O	0.0

C11H21P (±0.2 kcal/mol)

isomer	ΔH relative to the lowest isomer listed (kcal/mol)
CP(C)C1CC[C@H]2CC[C@@H]2CC1	0.9
CP(C)[C@@H]1CC[C@@H]2CC[C@@H]2CC1	0.7
CP(C)[C@H]1CC[C@@H]2CC[C@@H]2CC1	0.0

C5H10N2O4 (±0.5 kcal/mol)

isomer	ΔH relative to the lowest isomer listed (kcal/mol)
NC(=O)[C@H]1C[C@@H](NO)OCO1	56.3
O=C(O)CNC(=O)NCCO	0.0

C10H12F2 (±0.2 kcal/mol)

isomer	ΔH relative to the lowest isomer listed (kcal/mol)
C=C(C)/C=C/C=C\C=C/C(F)F	3.7
C=C(C)/C=C/C=C\C=C\C(F)F	2.2
C=C(C)/C=C/C=C/C=C\C(F)F	2.0
C=C(C)/C=C/C=C/C=C/C(F)F	0.0